# Reaction energies (calculated, gas phase, 298.15 K, ±2 to 5 kJ/mol)

reaction	type	heat of reaction (kJ/mol)
CCn1cccc1N + nitric acid, O[N+](=O)[O-] ⇌ CCn1c(N)ccc1[N+](=O)[O-] + water, O	nitration of the aromatic ring with nitric acid	-131.6
CCn1cccc1N + nitric acid, O[N+](=O)[O-] ⇌ CCn1ccc([N+](=O)[O-])c1N + water, O	nitration of the aromatic ring with nitric acid	-155.1
CCn1cccc1N + chlorine, ClCl ⇌ Nc1cccn1CCCl + hydrogen chloride, Cl	chlorination of a saturated carbon	-120.4
CCn1cccc1N + chlorine, ClCl ⇌ CCn1cc(Cl)cc1N + hydrogen chloride, Cl	chlorination of the aromatic ring	-115.7
CCn1cnc(SC)n1 + chlorine, ClCl ⇌ CCn1nc(SC)nc1Cl + hydrogen chloride, Cl	chlorination of the aromatic ring	-113.2
CCn1cnc(SC)n1 + nitric acid, O[N+](=O)[O-] ⇌ CCn1nc(SC)nc1[N+](=O)[O-] + water, O	nitration of the aromatic ring with nitric acid	-89.6
CCn1cnc(SC)n1 + chlorine, ClCl ⇌ CCn1cnc(SCCl)n1 + hydrogen chloride, Cl	chlorination of a saturated carbon	-109.8
CCn1cnc(SC)n1 + chlorine, ClCl ⇌ CSc1ncn(CCCl)n1 + hydrogen chloride, Cl	chlorination of a saturated carbon	-114.8
CCn1cncn1 + chlorine, ClCl ⇌ CCn1ncnc1Cl + hydrogen chloride, Cl	chlorination of the aromatic ring	-112.8
CCn1cncn1 + chlorine, ClCl ⇌ ClCCn1cncn1 + hydrogen chloride, Cl	chlorination of a saturated carbon	-114.8
CCn1cncn1 + nitric acid, O[N+](=O)[O-] ⇌ CCn1ncnc1[N+](=O)[O-] + water, O	nitration of the aromatic ring with nitric acid	-89.4
CCn1cncn1 + chlorine, ClCl ⇌ CC(Cl)n1cncn1 + hydrogen chloride, Cl	chlorination of a saturated carbon	-117.8
CCn1nc(COc2cnc([N+](=O)[O-])nn2)nc1C(N)=O + nitric acid, O[N+](=O)[O-] ⇌ CCn1nc(COc2nnc([N+](=O)[O-])nc2[N+](=O)[O-])nc1C(N)=O + water, O	nitration of the aromatic ring with nitric acid	-81.4
CCn1nc(COc2cnc([N+](=O)[O-])nn2)nc1C(N)=O + 3 hydrogen, [H][H] ⇌ CCn1nc(COc2cnc(N)nn2)nc1C(N)=O + 2 water, O	reduction of the nitro group with hydrogen	-525.3
CCn1nc(COc2cnc([N+](=O)[O-])nn2)nc1C(N)=O + chlorine, ClCl ⇌ CCn1nc(C(Cl)Oc2cnc([N+](=O)[O-])nn2)nc1C(N)=O + hydrogen chloride, Cl	chlorination of a saturated carbon	-109.3
CCn1nc(COc2cnc([N+](=O)[O-])nn2)nc1C(N)=O + water, O ⇌ CCn1nc(COc2cnc([N+](=O)[O-])nn2)nc1C(=O)O + ammonia, N	hydrolysis of the C(=O)-N bond	24.5